# Heats of reaction, calculated (isolated molecules, 298.15 K, ±0.03 eV)

reaction                                                                                    type                                                reaction enthalpy (eV)  ΔG (eV)  log10 K
CC(=O)C(C)CCC#N + C (methane) → CC(C)=O (acetone) + CCCCC#N                                 exchange of groups with methane                     0.192                   0.070    -1.2
CC(=O)C(C)CCC#N + NO (hydroxylamine) → CC(=NO)C(C)CCC#N + O (water)                         oxime formation                                     -0.456                  -0.380   6.4
CC(=O)C(C)CCC#N + ClCl (chlorine) → CC(CCC#N)C(=O)CCl + Cl (hydrogen chloride)              chlorination of a saturated carbon                  -1.040                  -1.007   17.0
CC(=O)C(C)CCC#N + CN (methylamine) → CN=C(C)C(C)CCC#N + O (water)                           imine formation with methylamine                    -0.037                  0.020    -0.3
CC(=O)C(C)CCC#N + O (water) → CC(CCC#N)C(C)(O)O                                             hydration of the carbonyl group                     -0.161                  0.369    -6.2
CC(=O)C(C)CCC#N + CO (methanol) → COC(C)(O)C(C)CCC#N                                        addition of methanol to the carbonyl group          -0.295                  0.304    -5.1
CC(=O)C(C)CCC#N + C (methane) → CCC(C)=O (2-butanone) + CCCC#N                              exchange of groups with methane                     0.184                   0.056    -0.9
CC(=O)C(C)CCC#N + O (water) → CC(=O)C(C)CCC(N)=O                                            addition of water to the C≡N bond                   -0.760                  -0.230   3.9
CC(=O)C(C)CCC(C)(C)C + NO (hydroxylamine) → CC(=NO)C(C)CCC(C)(C)C + O (water)               oxime formation                                     -0.435                  -0.349   5.9
CC(=O)C(C)CCC(C)(C)C + CN (methylamine) → CN=C(C)C(C)CCC(C)(C)C + O (water)                 imine formation with methylamine                    0.005                   0.061    -1.0
CC(=O)C(C)CCC(C)(C)C + [H][H] (hydrogen) → CC(O)C(C)CCC(C)(C)C                              hydrogenation of the C=O bond                       -0.532                  -0.135   2.3
CC(=O)C(C)CCC(C)(C)C + C (methane) → CC(=O)C(C)C + CCC(C)(C)C                               exchange of groups with methane                     0.139                   0.025    -0.4
CC(=O)C(C)CCC(C)(C)C + ClCl (chlorine) → CC(CCC(C)(C)C)C(=O)CCl + Cl (hydrogen chloride)    chlorination of a saturated carbon                  -1.082                  -1.048   17.7
CC(=O)C(C)CCC(C)(C)C + ClCl (chlorine) → CC(=O)C(C)CC(Cl)C(C)(C)C + Cl (hydrogen chloride)  chlorination of a saturated carbon                  -1.391                  -1.348   22.8
CC(=O)C(C)CCC(C)(C)C + C#N (hydrogen cyanide) → CC(CCC(C)(C)C)C(C)(O)C#N                    addition of hydrogen cyanide to the carbonyl group  -0.425                  0.092    -1.6
CC(=O)C(C)CCC(C)(C)C + CO (methanol) → COC(C)(O)C(C)CCC(C)(C)C                              addition of methanol to the carbonyl group          -0.253                  0.361    -6.1